**Calculated heats of reaction (isolated molecules, 298.15 K, machine-learned potential, ±3 kJ/mol)**

{"reaction": "CCCS(=O)(=O)NCS + ClCl (chlorine) -> CC(Cl)CS(=O)(=O)NCS + Cl (hydrogen chloride)", "type": "chlorination of a saturated carbon", "reaction_enthalpy_kj_per_mol": -122, "gibbs_energy_of_reaction_kj_per_mol": -118, "log10_k": 20.6}